## Proton affinities (calculated, isolated molecules, 298.15 K, ±0.5 kcal/mol)

### C#Cc1cnc(S(C)(=O)=O)cn1

ion formed,atom,proton affinity (kcal/mol)
C#Cc1cnc(S(C)(=O)=O)c[nH+]1,N,205.1
C#Cc1c[nH+]c(S(C)(=O)=O)cn1,N,204.4
C#Cc1cnc(S(C)(=O)=[OH+])cn1,O,194.3

### C#Cc1cnc(S)cn1

ion formed,atom,proton affinity (kcal/mol)
C#Cc1cnc(S)c[nH+]1,N,211.6
C#Cc1c[nH+]c(S)cn1,N,208.1
C#Cc1cnc([SH2+])cn1,S,179.8

### C#Cc1cnccn1

ion formed,atom,proton affinity (kcal/mol)
C#Cc1cncc[nH+]1,N,210.7
C#Cc1c[nH+]ccn1,N,209.0

### C=Cc1cnc(-c2ccccc2)cn1

ion formed,atom,proton affinity (kcal/mol)
C=Cc1c[nH+]c(-c2ccccc2)cn1,N,220.7
C=Cc1cnc(-c2ccccc2)c[nH+]1,N,218.9

### C=Cc1cnc(Br)cn1

ion formed,atom,proton affinity (kcal/mol)
C=Cc1cnc(Br)c[nH+]1,N,209.2
C=Cc1c[nH+]c(Br)cn1,N,208.7

### C=Cc1cnc(C#N)cn1

ion formed,atom,proton affinity (kcal/mol)
C=Cc1cnc(C#N)c[nH+]1,N,202.1
C=Cc1c[nH+]c(C#N)cn1,N,200.9
C=Cc1cnc(C#[NH+])cn1,N,189.6

### C=Cc1cnc(C(C)(C)C)cn1

ion formed,atom,proton affinity (kcal/mol)
C=Cc1c[nH+]c(C(C)(C)C)cn1,N,221.5
C=Cc1cnc(C(C)(C)C)c[nH+]1,N,219.5

### C=Cc1cnc(C(F)(F)F)cn1

ion formed,atom,proton affinity (kcal/mol)
C=Cc1cnc(C(F)(F)F)c[nH+]1,N,205.9
C=Cc1c[nH+]c(C(F)(F)F)cn1,N,204.2

### C=Cc1cnc(C(N)=O)cn1

ion formed,atom,proton affinity (kcal/mol)
C=Cc1c[nH+]c(C(N)=O)cn1,N,213.3
C=Cc1cnc(C(N)=O)c[nH+]1,N,212.5
C=Cc1cnc(C(N)=[OH+])cn1,O,211.6

### C=Cc1cnc(CN)cn1

ion formed,atom,proton affinity (kcal/mol)
C=Cc1c[nH+]c(CN)cn1,N,226.5
C=Cc1cnc(C[NH3+])cn1,N,223.4
C=Cc1cnc(CN)c[nH+]1,N,220.9

### C=Cc1cnc(CO)cn1

ion formed,atom,proton affinity (kcal/mol)
C=Cc1c[nH+]c(CO)cn1,N,220.1
C=Cc1cnc(CO)c[nH+]1,N,217.5

### C=Cc1cnc(Cc2ccccc2)cn1

ion formed,atom,proton affinity (kcal/mol)
C=Cc1c[nH+]c(Cc2ccccc2)cn1,N,224.0
C=Cc1cnc(Cc2ccccc2)c[nH+]1,N,220.5